Calculated heats of reaction (gas phase, 298.15 K, from a machine-learned potential, ±0.6 kcal/mol):

reaction: ΔH (kcal/mol) | Gibbs energy of reaction (kcal/mol)
CC(=O)CN(C)C(C)=O + ClCl → CC(=O)CN(C)C(=O)CCl + Cl: -24.6 | -24.0
CC(=O)CN(C)C(C)=O + NO → CC(=O)N(C)CC(C)=NO + O: -10.9 | -9.8
CC(=O)CN(C)C(C)=O + CN → CN=C(C)CN(C)C(C)=O + O: -0.5 | 0.3
CC(=O)CN(C)C(C)=O + CO → COC(C)(O)CN(C)C(C)=O: -11.9 | 2.4
CC(=O)CN(C)C(C)=O + ClCl → CC(=O)C(Cl)N(C)C(C)=O + Cl: -28.3 | -28.0
CC(=O)CN(C)C(C)=O + O → CC(=O)N(C)CC(C)(O)O: -8.5 | 4.1
CC(=O)CN(C)C(C)=O + C → CC + CC(=O)CN(C)C=O: 7.2 | 6.2
CC(=O)CN(C)C(C)=O + O → CC(=O)O + CNCC(C)=O: 5.7 | 3.6